**Geometry (calculated, isolated molecules, Å, at the energy minimum)**

**O=[N+]([O-])C1=CCC[C@H]1S, C5H7NO2S**

Rotational constants (GHz): 1.930, 1.286, 0.872

16
O=[N+]([O-])C1=CCC[C@H]1S
H -1.534 -1.920 -1.485
C -0.252 1.157 0.711
H -0.025 -0.168 2.358
C 0.325 -0.760 -0.574
C 1.257 -0.689 0.652
H 0.862 -0.876 -1.509
H 2.222 -0.305 0.323
C -0.385 0.551 -0.467
N -1.213 1.053 -1.542
H 1.420 -1.665 1.104
O -1.775 2.127 -1.391
O -1.292 0.351 -2.547
C 0.607 0.325 1.614
H 1.342 0.916 2.158
S -0.815 -2.176 -0.386
H -0.742 2.079 0.982

**C=C[C@H](C=O)O/C=C/CC(C)=O, C9H12O3**

Rotational constants (GHz): 1.671, 0.418, 0.370

24
C=C[C@H](C=O)O/C=C/CC(C)=O
H -0.224 -0.993 0.968
C -0.154 4.007 0.520
C -0.250 1.568 1.080
H 1.618 1.205 2.221
C 0.521 1.117 2.316
C -0.608 3.011 1.275
O -0.015 0.750 3.329
O -1.074 -3.784 -0.327
C 0.793 -2.312 -0.481
H 1.479 0.171 -1.327
H -1.262 3.197 2.118
H -0.858 -1.545 -2.534
H -0.444 5.026 0.727
C -0.456 -3.000 -1.010
H -1.887 -3.004 -2.600
H 1.224 -2.955 0.285
H -1.157 0.963 0.994
H 1.516 -2.179 -1.287
O 0.560 1.436 -0.068
C 0.835 0.164 -0.458
H 0.502 3.822 -0.317
H -0.189 -3.062 -3.118
C -0.889 -2.627 -2.403
C 0.418 -0.977 0.098

**C=C[C@H](C=O)O/C=C\CC(C)=O, C9H12O3**

Rotational constants (GHz): 1.597, 0.391, 0.352

24
C=C[C@H](C=O)O/C=C\CC(C)=O
O -0.887 -0.746 -3.669
C -0.041 0.414 3.361
O 0.870 -0.180 0.852
H -0.406 0.615 4.357
H -0.683 -0.120 2.678
C 1.762 0.582 1.637
C 0.623 -0.995 -1.345
C 1.400 -0.600 -0.340
H -3.397 -0.532 -3.636
H -3.489 -1.419 -2.092
C -1.522 -0.764 -2.639
H 2.482 -0.617 -0.394
H 2.734 0.085 1.720
C 1.179 0.803 2.999
O 2.979 2.602 1.167
H -3.272 0.322 -2.080
C -3.018 -0.590 -2.620
C -0.867 -0.977 -1.288
H -1.259 -1.923 -0.897
H 1.097 -1.345 -2.249
H -1.224 -0.212 -0.594
H 1.133 2.306 0.390
C 1.983 1.948 0.999
H 1.823 1.341 3.682

**C#Cc1cccc(C(=O)OCC(N)=O)c1, C11H9NO3**

Rotational constants (GHz): 1.172, 0.304, 0.255

24
C#Cc1cccc(C(=O)OCC(N)=O)c1
C 2.250 -2.217 0.369
C -0.184 0.544 1.074
H -1.664 3.246 0.224
C 0.829 -0.294 -1.065
H 2.033 -0.956 -5.413
C 2.386 -2.139 -1.011
H 0.278 0.450 -1.620
H 3.041 -2.819 -1.536
H -1.140 2.723 1.854
C -1.617 2.420 0.923
C 0.699 -0.378 0.318
H 2.802 -2.963 0.922
C 1.817 -1.095 -3.159
H -2.378 0.490 2.445
O -0.324 0.512 2.277
C 1.676 -1.177 -1.738
N -3.177 0.870 1.967
C 1.407 -1.339 1.038
H 1.289 -1.382 2.111
C -3.049 1.965 1.184
O -0.815 1.416 0.280
O -3.987 2.577 0.713
H -4.105 0.567 2.200
C 1.933 -1.022 -4.358

**O[C@H](CBr)c1ccc(F)cc1, C8H8BrFO**

Rotational constants (GHz): 2.780, 0.274, 0.264

19
O[C@H](CBr)c1ccc(F)cc1
H 1.537 0.287 -2.949
C 0.832 0.486 -2.155
C -0.396 -1.695 1.529
H -1.458 -1.633 1.317
C 0.097 0.266 0.136
H -1.722 1.292 0.630
H 1.887 -0.612 -0.644
C -0.283 1.264 -2.409
H -2.064 2.185 -1.671
C 0.262 -0.324 1.512
C -1.012 1.057 -0.153
C 1.017 -0.015 -0.873
C -1.214 1.564 -1.431
H -0.245 0.317 2.240
O 1.640 -0.415 1.803
H 1.728 -0.895 2.633
Br -0.236 -2.509 3.294
H 0.096 -2.370 0.836
F -0.465 1.751 -3.646